## Computed bond lengths and angles (isolated molecules, atoms numbered as in the SMILES, hydrogens last)

### C/N=C(\Cl)Cc1ccc(C(F)(F)F)cc1

| bond | length (Å) |
| --- | --- |
| C1-N2 | 1.452 |
| N2=C3 | 1.251 |
| C3-Cl4 | 1.775 |
| C3-C5 | 1.500 |
| C5-C6 | 1.508 |
| C6:C7 | 1.396 |
| C7:C8 | 1.386 |
| C8:C9 | 1.393 |
| C9-C10 | 1.499 |
| C10-F11 | 1.339 |
| C10-F12 | 1.342 |
| C10-F13 | 1.336 |
| C9:C14 | 1.387 |
| C14:C15 | 1.391 |
| C15:C6 | 1.390 |
| C1-H16 | 1.090 |
| C1-H17 | 1.090 |
| C1-H18 | 1.085 |
| C5-H19 | 1.089 |
| C5-H20 | 1.089 |
| C7-H21 | 1.082 |
| C8-H22 | 1.081 |
| C14-H23 | 1.080 |
| C15-H24 | 1.081 |

| angle | value (degrees) |
| --- | --- |
| C1-N2-C3 | 120.7 |
| N2-C3-Cl4 | 123.3 |
| N2-C3-C5 | 123.8 |
| Cl4-C3-C5 | 112.9 |
| C3-C5-C6 | 111.7 |
| C5-C6-C7 | 119.7 |
| C5-C6-C15 | 121.1 |
| C7-C6-C15 | 119.2 |
| C6-C7-C8 | 120.5 |
| C7-C8-C9 | 119.7 |
| C8-C9-C10 | 119.0 |
| C8-C9-C14 | 120.4 |
| C10-C9-C14 | 120.6 |
| C9-C10-F11 | 111.7 |

### C/N=C(\Cl)Cc1ccc(F)cc1

| bond | length (Å) |
| --- | --- |
| C1-N2 | 1.451 |
| N2=C3 | 1.252 |
| C3-Cl4 | 1.777 |
| C3-C5 | 1.500 |
| C5-C6 | 1.509 |
| C6:C7 | 1.391 |
| C7:C8 | 1.392 |
| C8:C9 | 1.381 |
| C9-F10 | 1.343 |
| C9:C11 | 1.384 |
| C11:C12 | 1.388 |
| C12:C6 | 1.395 |
| C1-H13 | 1.085 |
| C1-H14 | 1.090 |
| C1-H15 | 1.090 |
| C5-H16 | 1.089 |
| C5-H17 | 1.089 |
| C7-H18 | 1.082 |
| C8-H19 | 1.080 |
| C11-H20 | 1.080 |
| C12-H21 | 1.082 |

| angle | value (degrees) |
| --- | --- |
| C1-N2-C3 | 120.8 |
| N2-C3-Cl4 | 123.2 |
| N2-C3-C5 | 123.8 |
| Cl4-C3-C5 | 113.0 |
| C3-C5-C6 | 111.3 |
| C5-C6-C7 | 121.3 |
| C5-C6-C12 | 119.7 |
| C7-C6-C12 | 119.0 |
| C6-C7-C8 | 120.9 |
| C7-C8-C9 | 118.4 |
| C8-C9-F10 | 118.9 |
| C8-C9-C11 | 122.3 |
| F10-C9-C11 | 118.8 |
| C9-C11-C12 | 118.4 |

### C/N=C(\F)CB(O)O

| bond | length (Å) |
| --- | --- |
| C1-N2 | 1.454 |
| N2=C3 | 1.255 |
| C3-F4 | 1.355 |
| C3-C5 | 1.485 |
| C5-B6 | 1.589 |
| B6-O7 | 1.350 |
| B6-O8 | 1.363 |
| C1-H9 | 1.087 |
| C1-H10 | 1.087 |
| C1-H11 | 1.088 |
| C5-H12 | 1.093 |
| C5-H13 | 1.093 |
| O7-H14 | 0.975 |
| O8-H15 | 0.959 |

| angle | value (degrees) |
| --- | --- |
| C1-N2-C3 | 120.8 |
| N2-C3-F4 | 121.4 |
| N2-C3-C5 | 126.2 |
| F4-C3-C5 | 112.4 |
| C3-C5-B6 | 116.1 |
| C5-B6-O7 | 123.4 |
| C5-B6-O8 | 116.1 |
| O7-B6-O8 | 120.5 |

### C/N=C(/F)CC(F)(F)F

| bond | length (Å) |
| --- | --- |
| C1-N2 | 1.447 |
| N2=C3 | 1.246 |
| C3-F4 | 1.344 |
| C3-C5 | 1.503 |
| C5-C6 | 1.510 |
| C6-F7 | 1.338 |
| C6-F8 | 1.336 |
| C6-F9 | 1.332 |
| C1-H10 | 1.087 |
| C1-H11 | 1.091 |
| C1-H12 | 1.088 |
| C5-H13 | 1.086 |
| C5-H14 | 1.087 |

| angle | value (degrees) |
| --- | --- |
| C1-N2-C3 | 121.2 |
| N2-C3-F4 | 117.7 |
| N2-C3-C5 | 131.9 |
| F4-C3-C5 | 110.4 |
| C3-C5-C6 | 112.2 |
| C5-C6-F7 | 111.4 |
| C5-C6-F8 | 110.5 |
| C5-C6-F9 | 112.1 |
| F7-C6-F8 | 107.4 |
| F7-C6-F9 | 107.5 |
| F8-C6-F9 | 107.7 |

### C/N=C(\F)CC(F)(F)F

| bond | length (Å) |
| --- | --- |
| C1-N2 | 1.453 |
| N2=C3 | 1.247 |
| C3-F4 | 1.355 |
| C3-C5 | 1.493 |
| C5-C6 | 1.511 |
| C6-F7 | 1.335 |
| C6-F8 | 1.334 |
| C6-F9 | 1.337 |
| C1-H10 | 1.087 |
| C1-H11 | 1.088 |
| C1-H12 | 1.088 |
| C5-H13 | 1.089 |
| C5-H14 | 1.085 |

| angle | value (degrees) |
| --- | --- |
| C1-N2-C3 | 120.3 |
| N2-C3-F4 | 123.8 |
| N2-C3-C5 | 124.2 |
| F4-C3-C5 | 111.9 |
| C3-C5-C6 | 113.2 |
| C5-C6-F7 | 111.7 |
| C5-C6-F8 | 112.5 |
| C5-C6-F9 | 110.0 |
| F7-C6-F8 | 107.5 |
| F7-C6-F9 | 107.5 |
| F8-C6-F9 | 107.4 |

### C/N=C(\F)CCC(=O)O

| bond | length (Å) |
| --- | --- |
| C1-N2 | 1.452 |
| N2=C3 | 1.247 |
| C3-F4 | 1.359 |
| C3-C5 | 1.491 |
| C5-C6 | 1.515 |
| C6-C7 | 1.504 |
| C7=O8 | 1.203 |
| C7-O9 | 1.347 |
| C1-H10 | 1.088 |
| C1-H11 | 1.088 |
| C1-H12 | 1.088 |
| C5-H13 | 1.091 |
| C5-H14 | 1.090 |
| C6-H15 | 1.087 |
| C6-H16 | 1.091 |
| O9-H17 | 0.965 |

| angle | value (degrees) |
| --- | --- |
| C1-N2-C3 | 120.5 |
| N2-C3-F4 | 123.2 |
| N2-C3-C5 | 125.7 |
| F4-C3-C5 | 111.1 |
| C3-C5-C6 | 112.0 |
| C5-C6-C7 | 111.8 |
| C6-C7-O8 | 125.6 |
| C6-C7-O9 | 111.6 |
| O8-C7-O9 | 122.8 |